**Torsional energies (calculated, gas phase, the rest relaxed at each angle, atoms numbered as in the SMILES, hydrogens last, from a machine-learned potential, ±0.4 kJ/mol)**

**CS/C=C/C1CC1**

C1-S2-C3-C4 angle (degrees)  torsional energy (kJ/mol)
-150                         5
-120                         7
-90                          13
-60                          15
-30                          6
0                            0
30                           6
60                           15
90                           13
120                          7
150                          5
180                          7

**ClCC1C=CNC=C1**

Cl1-C2-C3-C4 angle (degrees)  torsional energy (kJ/mol)
-150                          6
-120                          15
-90                           7
-60                           0
-30                           13
0                             25
30                            13
60                            0
90                            7
120                           15
150                           6
180                           0